**Isomers of C14H15NO2, computed (gas phase, 298.15 K, from a machine-learned potential, ±1.1 kJ/mol)**

isomer	relative enthalpy (kJ/mol)
CC(=O)O[C@@H]1CC[C@@H](c2ccc(C#N)cc2)C1	2
CC(=O)O[C@@H]1CC[C@H](c2ccc(C#N)cc2)C1	0